## Computed reaction energies (gas phase, 298.15 K, ±0.8 kcal/mol)

reaction: type | ΔH (kcal/mol) | Gibbs energy of reaction (kcal/mol) | log10 K
- C=C(C(=O)NC(N)=O)c1nocc1F + hydrogen bromide, Br = NC(=O)NC(=O)C(CBr)c1nocc1F: addition of hydrogen bromide to the C=C bond | -12.6 | -2.2 | 1.6
- C=C(C(=O)NC(N)=O)c1nocc1F + hydrogen bromide, Br = CC(Br)(C(=O)NC(N)=O)c1nocc1F: addition of hydrogen bromide to the C=C bond | -12.1 | -1.4 | 1.0
- C=C(C(=O)NC(N)=O)c1nocc1F + methane, C = C=C(C)c1nocc1F + NC(=O)NC=O: exchange of groups with methane | 6.4 | 3.5 | -2.6
- C=C(C(=O)NC(N)=O)c1nocc1F + water, O = C=C(C(N)=O)c1nocc1F + NC(=O)O: hydrolysis of the C(=O)-N bond | 0.3 | -1.6 | 1.2
- C=C(C(=O)NC(N)=O)c1nocc1F + chlorine, ClCl = C=C(C(=O)NC(N)=O)c1noc(Cl)c1F + hydrogen chloride, Cl: chlorination of the aromatic ring | -24.5 | -24.0 | 17.6
- C=C(C(=O)NC(N)=O)c1nocc1F + water, O = C=C(C(=O)O)c1nocc1F + urea, NC(N)=O: hydrolysis of the C(=O)-N bond | 5.4 | 4.3 | -3.1
- C=C(C(=O)NC(N)=O)c1nocc1F + water, O = CC(O)(C(=O)NC(N)=O)c1nocc1F: addition of water to the C=C bond | -11.5 | -0.2 | 0.1
- C=C(C(=O)NC(N)=O)c1nocc1F + 1,3-butadiene, C=CC=C = NC(=O)NC(=O)C1(c2nocc2F)CC=CCC1: Diels-Alder reaction with 1,3-butadiene | -37.2 | -22.3 | 16.3
- CSCS(=O)(=O)NCC(F)(F)F + methane, C = CC(F)(F)F + CNS(=O)(=O)CSC: exchange of groups with methane | 0.0 | -2.3 | 1.7
- CSCS(=O)(=O)NCC(F)(F)F + chlorine, ClCl = O=S(=O)(CSCCl)NCC(F)(F)F + hydrogen chloride, Cl: chlorination of a saturated carbon | -27.0 | -26.0 | 19.1
- CSCS(=O)(=O)NCC(F)(F)F + chlorine, ClCl = CSCS(=O)(=O)NC(Cl)C(F)(F)F + hydrogen chloride, Cl: chlorination of a saturated carbon | -25.0 | -24.3 | 17.8
- CSCS(=O)(=O)NCC(F)(F)F + hydrogen peroxide, OO = CS(=O)CS(=O)(=O)NCC(F)(F)F + water, O: oxidation of the sulfur atom with hydrogen peroxide | -51.1 | -48.8 | 35.8
- CSCS(=O)(=O)NCC(F)(F)F + methane, C = CCNS(=O)(=O)CSC + fluoroform, FC(F)F: exchange of groups with methane | 6.2 | 3.8 | -2.8
- NC(=O)c1ccccc1-c1ccccc1 + chlorine, ClCl = NC(=O)c1cc(Cl)ccc1-c1ccccc1 + hydrogen chloride, Cl: chlorination of the aromatic ring | -28.9 | -28.5 | 20.9
- NC(=O)c1ccccc1-c1ccccc1 + chlorine, ClCl = NC(=O)c1cccc(Cl)c1-c1ccccc1 + hydrogen chloride, Cl: chlorination of the aromatic ring | -27.9 | -27.2 | 20.0
- NC(=O)c1ccccc1-c1ccccc1 + water, O = ammonia, N + O=C(O)c1ccccc1-c1ccccc1: hydrolysis of the C(=O)-N bond | 2.7 | 2.7 | -2.0
- NC(=O)c1ccccc1-c1ccccc1 + nitric acid, O[N+](=O)[O-] = NC(=O)c1ccccc1-c1ccc([N+](=O)[O-])cc1 + water, O: nitration of the aromatic ring with nitric acid | -29.9 | -28.6 | 21.0
- NC(=O)c1ccccc1-c1ccccc1 + nitric acid, O[N+](=O)[O-] = NC(=O)c1cccc([N+](=O)[O-])c1-c1ccccc1 + water, O: nitration of the aromatic ring with nitric acid | -25.8 | -24.3 | 17.8
- NC(=O)c1ccccc1-c1ccccc1 + methane, C = Cc1ccccc1-c1ccccc1 + formamide, NC=O: exchange of groups with methane | 8.3 | 5.1 | -3.7
- C#Cc1c[nH]c2cc(C(C)C)ccc12 + chlorine, ClCl = C#Cc1c(Cl)[nH]c2cc(C(C)C)ccc12 + hydrogen chloride, Cl: chlorination of the aromatic ring | -27.4 | -27.0 | 19.8
- C#Cc1c[nH]c2cc(C(C)C)ccc12 + chlorine, ClCl = C#Cc1c[nH]c2cc(C(C)CCl)ccc12 + hydrogen chloride, Cl: chlorination of a saturated carbon | -29.1 | -28.4 | 20.8
- C#Cc1c[nH]c2cc(C(C)C)ccc12 + chlorine, ClCl = C#Cc1c[nH]c2cc(C(C)(C)Cl)ccc12 + hydrogen chloride, Cl: chlorination of a saturated carbon | -31.2 | -29.9 | 22.0
- C#Cc1c[nH]c2cc(C(C)C)ccc12 + nitric acid, O[N+](=O)[O-] = C#Cc1c[nH]c2c([N+](=O)[O-])c(C(C)C)ccc12 + water, O: nitration of the aromatic ring with nitric acid | -29.7 | -27.6 | 20.2
- C#Cc1c[nH]c2cc(C(C)C)ccc12 + chlorine, ClCl = C#Cc1c[nH]c2c(Cl)c(C(C)C)ccc12 + hydrogen chloride, Cl: chlorination of the aromatic ring | -30.1 | -29.5 | 21.6
- C#Cc1c[nH]c2cc(C(C)C)ccc12 + nitric acid, O[N+](=O)[O-] = C#Cc1c[nH]c2cc(C(C)C)c([N+](=O)[O-])cc12 + water, O: nitration of the aromatic ring with nitric acid | -28.0 | -26.2 | 19.2
- C#Cc1c[nH]c2cc(C(C)C)ccc12 + hydrogen, [H][H] = C=Cc1c[nH]c2cc(C(C)C)ccc12: hydrogenation of the C#C bond to C=C | -39.9 | -31.1 | 22.8
- C#Cc1c[nH]c2cc(C(C)C)ccc12 + methane, C = acetylene, C#C + Cc1c[nH]c2cc(C(C)C)ccc12: exchange of groups with methane | 9.4 | 9.1 | -6.7
- CC(C)(C)C1CCCC(C(N)=O)O1 + chlorine, ClCl = CC(C)(C)C1(Cl)CCCC(C(N)=O)O1 + hydrogen chloride, Cl: chlorination of a saturated carbon | -33.3 | -32.2 | 23.6
- CC(C)(C)C1CCCC(C(N)=O)O1 + chlorine, ClCl = CC(C)(C)C1CCC(Cl)C(C(N)=O)O1 + hydrogen chloride, Cl: chlorination of a saturated carbon | -30.4 | -29.5 | 21.6
- CC(C)(C)C1CCCC(C(N)=O)O1 + methane, C = isobutane, CC(C)C + CC1CCCC(C(N)=O)O1: exchange of groups with methane | 3.5 | 1.4 | -1.0
- CC(C)(C)C1CCCC(C(N)=O)O1 + water, O = CC(C)(C)C1CCCC(C(=O)O)O1 + ammonia, N: hydrolysis of the C(=O)-N bond | 3.9 | 4.2 | -3.1
- Nc1ccc(C2CC2[N+](=O)[O-])cc1 + chlorine, ClCl = Nc1ccc(C2CC2(Cl)[N+](=O)[O-])cc1 + hydrogen chloride, Cl: chlorination of a saturated carbon | -23.1 | -22.2 | 16.3
- Nc1ccc(C2CC2[N+](=O)[O-])cc1 + nitric acid, O[N+](=O)[O-] = Nc1ccc(C2CC2[N+](=O)[O-])c([N+](=O)[O-])c1 + water, O: nitration of the aromatic ring with nitric acid | -27.8 | -25.9 | 19.0
- Nc1ccc(C2CC2[N+](=O)[O-])cc1 + chlorine, ClCl = Nc1ccc(C2CC2[N+](=O)[O-])cc1Cl + hydrogen chloride, Cl: chlorination of the aromatic ring | -30.3 | -29.5 | 21.6
- Nc1ccc(C2CC2[N+](=O)[O-])cc1 + nitric acid, O[N+](=O)[O-] = Nc1ccc(C2CC2[N+](=O)[O-])cc1[N+](=O)[O-] + water, O: nitration of the aromatic ring with nitric acid | -30.4 | -28.3 | 20.8
- Nc1ccc(C2CC2[N+](=O)[O-])cc1 + hydrogen, [H][H] = CC(C[N+](=O)[O-])c1ccc(N)cc1: opening of the three-membered ring with hydrogen | -35.2 | -27.4 | 20.1
- Nc1ccc(C2CC2[N+](=O)[O-])cc1 + chlorine, ClCl = Nc1ccc(C2CC2[N+](=O)[O-])c(Cl)c1 + hydrogen chloride, Cl: chlorination of the aromatic ring | -29.3 | -28.6 | 20.9
- Nc1ccc(C2CC2[N+](=O)[O-])cc1 + hydrogen, [H][H] = CC(Cc1ccc(N)cc1)[N+](=O)[O-]: opening of the three-membered ring with hydrogen | -37.8 | -29.7 | 21.8
- Nc1ccc(C2CC2[N+](=O)[O-])cc1 + 3 hydrogen, [H][H] = Nc1ccc(C2CC2N)cc1 + 2 water, O: reduction of the nitro group with hydrogen | -102.4 | -99.2 | 72.7
- NCOCN + chlorine, ClCl = NCOC(N)Cl + hydrogen chloride, Cl: chlorination of a saturated carbon | -35.5 | -35.4 | 25.9
- C=Cc1ccc2cccc(C)c2c1 + 1,3-butadiene, C=CC=C = Cc1cccc2ccc(C3CC=CCC3)cc12: Diels-Alder reaction with 1,3-butadiene | -37.1 | -22.2 | 16.3
- C=Cc1ccc2cccc(C)c2c1 + hydrogen bromide, Br = Cc1cccc2ccc(C(C)Br)cc12: addition of hydrogen bromide to the C=C bond | -16.3 | -5.4 | 3.9
- C=Cc1ccc2cccc(C)c2c1 + chlorine, ClCl = C=Cc1ccc2cccc(C)c2c1Cl + hydrogen chloride, Cl: chlorination of the aromatic ring | -21.5 | -20.6 | 15.1
- C=Cc1ccc2cccc(C)c2c1 + chlorine, ClCl = C=Cc1ccc2cccc(CCl)c2c1 + hydrogen chloride, Cl: chlorination of a saturated carbon | -27.0 | -26.5 | 19.4
- C=Cc1ccc2cccc(C)c2c1 + water, O = Cc1cccc2ccc(C(C)O)cc12: addition of water to the C=C bond | -9.6 | 1.7 | -1.2
- C=Cc1ccc2cccc(C)c2c1 + bromine, BrBr = Cc1cccc2ccc(C(Br)CBr)cc12: addition of bromine to the C=C bond | -26.6 | -14.7 | 10.8
- C=Cc1ccc2cccc(C)c2c1 + hydrogen bromide, Br = Cc1cccc2ccc(CCBr)cc12: addition of hydrogen bromide to the C=C bond | -14.7 | -4.1 | 3.0
- C=Cc1ccc2cccc(C)c2c1 + hydrogen chloride, Cl = Cc1cccc2ccc(CCCl)cc12: addition of hydrogen chloride to the C=C bond | -12.5 | -2.0 | 1.5